# Bond strengths (computed, gas phase, 298.15 K, some bonds left out, from a machine-learned potential, ±1.8 kJ/mol)

## C#CC=NC

bond,radicals formed,bond dissociation enthalpy (kJ/mol)
C-N,C#CC=[N] + [CH3],320.5
C-H,C#CC=N[CH2] + [H],351.0
C-H,C#C[C]=NC + [H],391.7
C-C,[C]#C + [CH]=NC,514.4

## C#CC=NCCC#N

bond,radicals formed,bond dissociation enthalpy (kJ/mol)
C-C,C#CC=N[CH2] + [CH2]C#N,278.6
C-N,C#CC=[N] + [CH2]CC#N,328.2
C-H,C#CC=N[CH]CC#N + [H],344.1
C-H,C#CC=NC[CH]C#N + [H],392.3
C-H,C#C[C]=NCCC#N + [H],396.2
C-C,C#CC=NC[CH2] + [C]#N,507.8
C-C,[C]#C + [CH]=NCCC#N,518.6
C-H,[C]#CC=NCCC#N + [H],557.3

## C#CC=NCCO

bond,radicals formed,bond dissociation enthalpy (kJ/mol)
C-C,C#CC=N[CH2] + [CH2]O,301.0
C-N,C#CC=[N] + [CH2]CO,332.8
C-H,C#CC=N[CH]CO + [H],337.2
C-H,C#C[C]=NCCO + [H],394.9
C-H,C#CC=NC[CH]O + [H],397.5
C-O,C#CC=NC[CH2] + [OH],404.1
O-H,C#CC=NCC[O] + [H],448.1
C-C,[C]#C + [CH]=NCCO,518.5
C-H,[C]#CC=NCCO + [H],556.8